One bond to hydrogen stretched or pressed, computed positions (Å) and forces (kJ/mol/Å, ±0.9). Atoms in the order of the SMILES, hydrogens last

| molecule | bond | relaxed length (Å) | length (Å) | force on H, away from its neighbour (kJ/mol/Å) | energy above the relaxed shape (kJ/mol) |
| --- | --- | --- | --- | --- | --- |
| COC1=CCC[C@@H]1SC | C1–H10 | 1.085 | 0.955 | 630.9 | 36.1 |
| N[C@@H]1CCC=C[C@@H]1[C@@H]1CO1 | C7–H20 | 1.096 | 1.425 | -403.2 | 90.5 |
| COC[C@@H](C[C@H]1CO1)N=O | C4–H16 | 1.092 | 1.004 | 356.1 | 14.3 |

COC1=CCC[C@@H]1SC

Positions:
C1 1.704 2.301 -0.754
O2 1.620 0.898 -0.918
C3 0.409 0.371 -0.664
C4 -0.735 0.970 -0.303
C5 -1.831 -0.041 -0.106
C6 -1.232 -1.340 -0.688
C7 0.291 -1.120 -0.743
S8 1.249 -1.968 0.550
C9 0.452 -1.328 2.032
H10 2.606 2.545 -0.950
H11 1.024 2.812 -1.438
H12 1.458 2.581 0.272
H13 -0.870 2.030 -0.148
H14 -2.086 -0.148 0.952
H15 -2.749 0.238 -0.624
H16 -1.493 -2.228 -0.117
H17 -1.599 -1.480 -1.704
H18 0.733 -1.503 -1.662
H19 -0.576 -1.674 2.113
H20 1.020 -1.711 2.876
H21 0.481 -0.240 2.048

Forces:
C1 -571.4 -147.2 127.8
O2 -8.1 -6.5 0.9
C3 2.2 -0.8 0.2
C4 -0.7 1.3 0.5
C5 -1.1 -0.2 -0.9
C6 -1.3 1.8 -0.8
C7 -2.3 -0.2 1.7
S8 0.1 0.2 1.4
C9 -1.1 -0.1 -1.9
H10 596.5 158.9 -130.2
H11 -9.2 -1.9 2.7
H12 -8.7 -1.5 -0.9
H13 0.6 -1.8 -0.3
H14 0.2 -0.2 -0.5
H15 1.2 -0.1 0.6
H16 0.3 -1.0 0.8
H17 0.3 -0.3 0.1
H18 1.0 -0.4 -2.0
H19 0.7 -0.2 0.0
H20 0.8 -0.6 0.9
H21 0.0 0.5 -0.4

N[C@@H]1CCC=C[C@@H]1[C@@H]1CO1

Positions:
N1 1.477 -0.907 -0.625
C2 0.104 -0.462 -0.874
C3 -0.002 0.785 -1.754
C4 0.732 1.969 -1.130
C5 0.458 2.081 0.343
C6 -0.143 1.123 1.051
C7 -0.599 -0.185 0.458
C8 -0.422 -1.310 1.442
C9 -1.380 -2.408 1.502
O10 -1.407 -1.365 2.482
H11 1.942 -1.101 -1.503
H12 2.004 -0.170 -0.172
H13 -0.410 -1.293 -1.363
H14 -1.059 1.037 -1.875
H15 0.396 0.574 -2.748
H16 1.811 1.876 -1.291
H17 0.442 2.894 -1.628
H18 0.770 2.992 0.841
H19 -0.334 1.269 2.108
H20 -1.999 -0.098 0.208
H21 0.589 -1.497 1.783
H22 -2.221 -2.408 0.817
H23 -1.071 -3.376 1.873

Forces:
N1 0.3 1.7 9.0
C2 -32.0 1.3 -11.2
C3 0.0 3.0 -0.6
C4 -0.7 -2.0 1.2
C5 3.2 1.8 -6.9
C6 -33.6 -17.0 -6.5
C7 -299.8 34.0 -51.2
C8 -44.7 6.5 -7.4
C9 -3.5 -4.4 -0.1
O10 5.6 -3.4 4.1
H11 -1.9 0.4 -0.2
H12 0.5 -0.5 -0.4
H13 2.5 2.8 1.5
H14 0.5 -1.5 0.3
H15 1.4 -0.2 -0.6
H16 0.3 0.7 0.8
H17 -0.9 1.6 -1.0
H18 1.5 -2.3 0.5
H19 -0.2 -1.6 -1.1
H20 395.7 -27.4 72.7
H21 0.8 4.6 -5.0
H22 3.2 2.0 0.5
H23 1.9 0.1 1.4

COC[C@@H](C[C@H]1CO1)N=O

Positions:
C1 -1.771 2.222 0.977
O2 -0.654 1.374 0.830
C3 -1.013 0.021 0.969
C4 0.228 -0.843 0.914
C5 1.238 -0.406 -0.145
C6 0.607 -0.355 -1.505
C7 1.269 -0.918 -2.678
O8 0.198 -1.619 -2.040
N9 0.918 -0.764 2.237
O10 1.562 -1.756 2.484
H11 -1.423 3.241 0.840
H12 -2.211 2.121 1.973
H13 -2.537 1.997 0.228
H14 -1.699 -0.277 0.167
H15 -1.527 -0.140 1.924
H16 -0.026 -1.802 0.760
H17 1.631 0.577 0.111
H18 2.060 -1.123 -0.147
H19 -0.114 0.439 -1.662
H20 2.243 -1.375 -2.561
H21 1.038 -0.532 -3.662

Forces:
C1 0.2 -0.3 -0.4
O2 -1.1 0.8 0.9
C3 2.9 3.7 -1.2
C4 84.8 322.7 51.8
C5 1.7 3.9 -2.7
C6 -0.7 3.0 4.2
C7 3.5 -0.9 -3.1
O8 -3.1 -2.5 -0.1
N9 2.8 8.3 8.4
O10 -2.2 -0.3 -5.3
H11 0.0 0.3 0.2
H12 0.0 -0.2 -0.6
H13 0.3 0.3 0.8
H14 -0.4 -0.1 -0.2
H15 -0.6 0.2 0.6
H16 -89.0 -340.5 -54.2
H17 0.9 1.5 -0.5
H18 -0.5 0.0 0.5
H19 0.3 0.0 0.3
H20 0.7 -0.2 0.3
H21 -0.4 0.4 0.1